Electron affinities of radicals (calculated, gas phase, 298.15 K, from a machine-learned potential, ±2 kJ/mol):

| radical | anion | electron affinity (kJ/mol) |
| --- | --- | --- |
| CP(CN([NH])CCO)c1cccc(C(F)F)c1 | CP(CN([NH-])CCO)c1cccc(C(F)F)c1 | 119.2 |
| CC(=O)ON1CC[C](C#N)C1 | CC(=O)ON1CC[C-](C#N)C1 | 164.4 |
| CC(=O)N[C](O)C(=O)OCC(N)=O | CC(=O)N[C-](O)C(=O)OCC(N)=O | 193.2 |
| [CH2]C(=O)ON1CCC(C#N)C1 | [CH2-]C(=O)ON1CCC(C#N)C1 | 207.5 |
| CC1[CH]C(=O)N(S(C)(=O)=O)CC1 | CC1[CH-]C(=O)N(S(C)(=O)=O)CC1 | 212.4 |
| CC(=O)NC(O)C(=O)O[CH]C(N)=O | CC(=O)NC(O)C(=O)O[CH-]C(N)=O | 213.9 |
| [CH2]S(=O)(=O)N1CCC(C)CC1=O | [CH2-]S(=O)(=O)N1CCC(C)CC1=O | 238.0 |
| [CH2]C(=O)c1ccc(C(F)(F)F)s1 | [CH2-]C(=O)c1ccc(C(F)(F)F)s1 | 245.4 |
| CC(C)(C)c1cccc2c1[N]C(CN)=C2 | CC(C)(C)c1cccc2cc(CN)[n-]c12 | 253.1 |
| [CH2]C(=O)NC(O)C(=O)OCC(N)=O | [CH2-]C(=O)NC(O)C(=O)OCC(N)=O | 259.4 |
| CP(CN(N)CC[O])c1cccc(C(F)F)c1 | CP(CN(N)CC[O-])c1cccc(C(F)F)c1 | 262.1 |
| [CH2]S(=O)(=O)C(=CC=C)C(=O)C(F)(F)F | C=CC=C(C(=O)C(F)(F)F)S([CH2-])(=O)=O | 279.7 |
| [CH2]C(=O)C1CC(O)OC1=O | [CH2-]C(=O)C1CC(O)OC1=O | 280.6 |
| CC(=O)[C]1CC(O)OC1=O | CC(=O)[C-]1CC(O)OC1=O | 284.4 |
| CP(C)C=CC([O])=O | CP(C)C=CC(=O)[O-] | 344.6 |
| CC(=O)NC(O)C(=O)OCC([NH])=O | CC(=O)NC(O)C(=O)OCC([NH-])=O | 353.0 |
| CC(=O)NC([O])C(=O)OCC(N)=O | CC(=O)NC([O-])C(=O)OCC(N)=O | 355.1 |
| CC(=O)[N]C(O)C(=O)OCC(N)=O | CC(=O)[N-]C(O)C(=O)OCC(N)=O | 370.6 |